Computed electron affinities of radicals (isolated molecules, 298.15 K, from a machine-learned potential, ±2 kJ/mol)

radical: anion; electron affinity (kJ/mol)
O=C[CH]Oc1cccc(Br)c1: O=C[CH-]Oc1cccc(Br)c1; 205.0
[O]C(=O)c1cccc(OCF)c1: O=C([O-])c1cccc(OCF)c1; 359.7
[O]C(=O)c1cccc(OC[N+](=O)[O-])c1: O=C([O-])c1cccc(OC[N+](=O)[O-])c1; 375.0